**Reaction thermochemistry (computed, gas phase, 298.15 K, from a machine-learned potential, ±3 kJ/mol)**

reaction: type | heat of reaction (kJ/mol) | ΔG (kJ/mol) | log10 K
CC(=O)CC(=O)NCC(=O)O + CO -> COC(C)(O)CC(=O)NCC(=O)O: addition of methanol to the carbonyl group | -41 | 13 | -2.3
CC(=O)CC(=O)NCC(=O)O + C#N -> CC(O)(C#N)CC(=O)NCC(=O)O: addition of hydrogen cyanide to the carbonyl group | -57 | -10 | 1.8
CC(=O)CC(=O)NCC(=O)O + ClCl -> CC(=O)C(Cl)C(=O)NCC(=O)O + Cl: chlorination of a saturated carbon | -104 | -105 | 18.3
CC(=O)CC(=O)NCC(=O)O + O -> CC(O)(O)CC(=O)NCC(=O)O: hydration of the carbonyl group | -32 | 17 | -3.0